Effects of one substituent (calculated, isolated molecules, 298.15 K, ±2 kJ/mol)

**Bond dissociation enthalpy**

substituent  molecule            product                     bond dissociation enthalpy (kJ/mol)
amino        Nc1ccccc1O          Nc1c[c]ccc1O + [H]          474
tert-butyl   CC(C)(C)c1ccccc1O   CC(C)(C)c1c[c]ccc1O + [H]   474
cyclopropyl  Oc1ccccc1C1CC1      Oc1cc[c]cc1C1CC1 + [H]      475
aminomethyl  NCc1ccccc1O         NCc1c[c]ccc1O + [H]         475
phenyl       Oc1ccccc1-c1ccccc1  Oc1cc[c]cc1-c1ccccc1 + [H]  475
H            phenol, Oc1ccccc1   Oc1cc[c]cc1 + [H]           476
chloro       Oc1ccccc1Cl         Oc1cc[c]cc1Cl + [H]         476
acetyl       CC(=O)c1ccccc1O     CC(=O)c1c[c]ccc1O + [H]     477
carbamoyl    NC(=O)c1ccccc1O     NC(=O)c1c[c]ccc1O + [H]     477
carboxy      O=C(O)c1ccccc1O     O=C(O)c1c[c]ccc1O + [H]     477
formyl       O=Cc1ccccc1O        O=Cc1c[c]ccc1O + [H]        478
cyano        N#Cc1ccccc1O        N#Cc1c[c]ccc1O + [H]        479

**Deprotonation enthalpy**

substituent        molecule                        product                            deprotonation enthalpy (kJ/mol)
nitro              Cc1ccc(C(C=O)C[N+](=O)[O-])cc1  Cc1ccc([C-](C=O)C[N+](=O)[O-])cc1  1402
dihydroxyboryl     Cc1ccc(C(C=O)CB(O)O)cc1         Cc1ccc([C-](C=O)CB(O)O)cc1         1441
isopropenyl        C=C(C)CC(C=O)c1ccc(C)cc1        C=C(C)C[C-](C=O)c1ccc(C)cc1        1449
methoxycarbonyl    COC(=O)CC(C=O)c1ccc(C)cc1       COC(=O)C[C-](C=O)c1ccc(C)cc1       1453
dimethylphosphino  Cc1ccc(C(C=O)CP(C)C)cc1         Cc1ccc([C-](C=O)CP(C)C)cc1         1457
cyclobutyl         Cc1ccc(C(C=O)CC2CCC2)cc1        Cc1ccc([C-](C=O)CC2CCC2)cc1        1460
H                  Cc1ccc(C(C)C=O)cc1              Cc1ccc([C-](C)C=O)cc1              1463

**Hydrogenation of the C=O bond with [H][H]**

substituent      molecule                           product                           reaction enthalpy (kJ/mol)
nitro            O=C(CC1CC1)c1cccc([N+](=O)[O-])c1  O=[N+]([O-])c1cccc(C(O)CC2CC2)c1  -60
trifluoromethyl  O=C(CC1CC1)c1cccc(C(F)(F)F)c1      OC(CC1CC1)c1cccc(C(F)(F)F)c1      -59
fluoro           O=C(CC1CC1)c1cccc(F)c1             OC(CC1CC1)c1cccc(F)c1             -58
ethynyl          C#Cc1cccc(C(=O)CC2CC2)c1           C#Cc1cccc(C(O)CC2CC2)c1           -57
hydroxymethyl    O=C(CC1CC1)c1cccc(CO)c1            OCc1cccc(C(O)CC2CC2)c1            -57
carboxy          O=C(O)c1cccc(C(=O)CC2CC2)c1        O=C(O)c1cccc(C(O)CC2CC2)c1        -57
vinyl            C=Cc1cccc(C(=O)CC2CC2)c1           C=Cc1cccc(C(O)CC2CC2)c1           -57
ethyl            CCc1cccc(C(=O)CC2CC2)c1            CCc1cccc(C(O)CC2CC2)c1            -56
hydroxy          O=C(CC1CC1)c1cccc(O)c1             Oc1cccc(C(O)CC2CC2)c1             -55
acetamido        CC(=O)Nc1cccc(C(=O)CC2CC2)c1       CC(=O)Nc1cccc(C(O)CC2CC2)c1       -55
dimethylamino    CN(C)c1cccc(C(=O)CC2CC2)c1         CN(C)c1cccc(C(O)CC2CC2)c1         -55
aminomethyl      NCc1cccc(C(=O)CC2CC2)c1            NCc1cccc(C(O)CC2CC2)c1            -54